# Tautomeric equilibria (calculated, isolated molecules, 298.15 K, machine-learned potential, ±2 kJ/mol)

| tautomer A | tautomer B | ΔH (A to B) (kJ/mol) | ΔG (A to B) (kJ/mol) | B at equilibrium (%) |
| --- | --- | --- | --- | --- |
| COC(=O)COC(O)=CO[N+](=O)[O-] | COC(=O)COC(=O)CO[N+](=O)[O-] | -104 | -104 | >99 |
| COC(O)=COC(=O)CO[N+](=O)[O-] | COC(=O)COC(=O)CO[N+](=O)[O-] | -117 | -116 | >99 |
| COC(O)=COC(O)=CO[N+](=O)[O-] | COC(=O)COC(=O)CO[N+](=O)[O-] | -227 | -225 | >99 |